# Computed conformers (gas phase, atoms numbered as in the SMILES, hydrogens last, ±0.4 kJ/mol)

## CC(C)[C@@H]1C[C@H](N)CO1

conformer: shape | energy above the lowest (kJ/mol)
- 1: C1-C2-C4-C5 60°; C5-C6-N7-H21 -178° | 0.00
- 2: C1-C2-C4-C5 60°; C5-C6-N7-H21 -57° | 1.26
- 3: C1-C2-C4-C5 177°; C5-C6-N7-H21 -63° | 1.85
- 4: C1-C2-C4-C5 -61°; C5-C6-N7-H21 -51° | 2.01
- 5: C1-C2-C4-C5 -66°; C5-C6-N7-H21 67° | 4.41

## CS/C(C)=C/CC(=O)O

- 1: C1-S2-C3-C4 -45°; C3-C5-C6-C7 -85°; C5-C6-C7-O8 103°; C6-C7-O9-H19 177° | 0.00
- 2: C1-S2-C3-C4 -45°; C3-C5-C6-C7 97°; C5-C6-C7-O8 97°; C6-C7-O9-H19 177° | 0.59
- 3: C1-S2-C3-C4 -50°; C3-C5-C6-C7 121°; C5-C6-C7-O8 0°; C6-C7-O9-H19 -180° | 0.83
- 4: C1-S2-C3-C4 50°; C3-C5-C6-C7 138°; C5-C6-C7-O8 8°; C6-C7-O9-H19 -179° | 0.90

## Cc1nc(C(=O)[C@@H]2CN[C@@H]3NCCC[C@@H]32)oc1C(C)(C)C

- 1: N3-C4-C5-O6 -167°; C4-C5-C7-C8 -162°; O16-C17-C18-C19 66°; N9 on C10 equatorial; C7 on C15 axial | 0.00
- 2: N3-C4-C5-O6 -174°; C4-C5-C7-C8 -156°; O16-C17-C18-C19 178° | 5.59
- 3: N3-C4-C5-O6 -177°; C4-C5-C7-C8 -168°; O16-C17-C18-C19 60° | 6.40
- 4: N3-C4-C5-O6 21°; C4-C5-C7-C8 -169°; O16-C17-C18-C19 -179°; N9 on C10 equatorial; C7 on C15 axial | 9.84
- 5: N3-C4-C5-O6 -178°; C4-C5-C7-C8 -171°; O16-C17-C18-C19 111° | 14.07

## Cc1nc(C(=O)[C@@H]2CN[C@@H]3NCCC[C@H]32)oc1C(C)(C)C

- 1: N3-C4-C5-O6 178°; C4-C5-C7-C8 53°; O16-C17-C18-C19 61°; N9 on C10 equatorial; C7 on C15 equatorial | 0.00
- 2: N3-C4-C5-O6 178°; C4-C5-C7-C8 52°; O16-C17-C18-C19 177°; N9 on C10 equatorial; C7 on C15 equatorial | 0.20
- 3: N3-C4-C5-O6 -179°; C4-C5-C7-C8 -153°; O16-C17-C18-C19 -4°; N9 on C10 equatorial; C7 on C15 equatorial | 1.06
- 4: N3-C4-C5-O6 -178°; C4-C5-C7-C8 -74°; O16-C17-C18-C19 -128°; N9 on C10 equatorial; C7 on C15 equatorial | 2.30
- 5: N3-C4-C5-O6 179°; C4-C5-C7-C8 52°; O16-C17-C18-C19 30°; N9 on C10 equatorial; C7 on C15 equatorial | 2.33

## Cc1nc(C(=O)[C@@H]2CN[C@H]3NCCC[C@H]32)oc1C(C)(C)C

- 1: N3-C4-C5-O6 178°; C4-C5-C7-C8 -68°; O16-C17-C18-C19 67°; N9 on C10 equatorial; C7 on C15 axial | 0.00
- 2: N3-C4-C5-O6 -176°; C4-C5-C7-C8 56°; O16-C17-C18-C19 108°; N9 on C10 equatorial; C7 on C15 axial | 9.45
- 3: N3-C4-C5-O6 -179°; C4-C5-C7-C8 -136°; O16-C17-C18-C19 65° | 10.33
- 4: N3-C4-C5-O6 0°; C4-C5-C7-C8 -64°; O16-C17-C18-C19 -174°; N9 on C10 equatorial; C7 on C15 axial | 11.54
- 5: N3-C4-C5-O6 7°; C4-C5-C7-C8 -151°; O16-C17-C18-C19 -21°; N9 on C10 equatorial; C7 on C15 axial | 12.38

## C=CCNC(=O)COC(F)(F)F

- 1: C1-C2-C3-N4 121°; C2-C3-N4-C5 101°; C3-N4-C5-O6 3°; N4-C5-C7-O8 2°; C5-C7-O8-C9 -180° | 0.00
- 2: C1-C2-C3-N4 120°; C2-C3-N4-C5 134°; C3-N4-C5-O6 0°; N4-C5-C7-O8 2°; C5-C7-O8-C9 179° | 0.07
- 3: C1-C2-C3-N4 6°; C2-C3-N4-C5 -109°; C3-N4-C5-O6 -4°; N4-C5-C7-O8 -8°; C5-C7-O8-C9 171° | 0.30
- 4: C1-C2-C3-N4 -4°; C2-C3-N4-C5 102°; C3-N4-C5-O6 3°; N4-C5-C7-O8 -1°; C5-C7-O8-C9 170° | 0.38
- 5: C1-C2-C3-N4 -6°; C2-C3-N4-C5 110°; C3-N4-C5-O6 3°; N4-C5-C7-O8 5°; C5-C7-O8-C9 109° | 1.02